Distorted molecules: calculated positions (Å), displacements from the relaxed shape (Å), forces (eV/Å, ±0.009) and work on the way back, half of force times distance (eV); atoms in the order of the SMILES, hydrogens last

ClCC1=CCC[C@@H]1[C@@H]1CO1

Positions:
Cl1 2.87 -1.17 0.06
C2 2.00 0.18 -0.76
C3 0.55 -0.11 -0.86
C4 -0.13 -0.30 -1.99
C5 -1.57 -0.63 -1.73
C6 -1.75 -0.26 -0.25
C7 -0.33 -0.28 0.36
C8 -0.13 0.78 1.40
C9 0.73 0.57 2.56
O10 -0.76 0.49 2.81
H11 2.21 1.06 -0.16
H12 2.46 0.29 -1.74
H13 0.32 -0.28 -2.98
H14 -1.74 -1.70 -1.91
H15 -2.25 -0.10 -2.39
H16 -2.44 -0.91 0.28
H17 -2.14 0.76 -0.18
H18 -0.12 -1.25 0.83
H19 -0.28 1.80 1.06
H20 1.19 1.41 3.05
H21 1.23 -0.39 2.68

Displacements:
Cl1 0.00 0.00 0.00
C2 0.00 0.00 0.00
C3 0.00 0.00 0.00
C4 0.00 0.00 0.00
C5 0.00 0.00 0.00
C6 0.00 0.00 0.00
C7 0.00 0.00 0.00
C8 0.00 0.00 0.00
C9 0.00 0.00 0.00
O10 -0.06 -0.03 0.13
H11 0.00 0.00 0.00
H12 0.00 0.00 0.00
H13 0.00 0.00 0.00
H14 0.00 0.00 0.00
H15 0.00 0.00 0.00
H16 0.00 0.00 0.00
H17 0.00 0.00 0.00
H18 0.00 0.00 0.00
H19 0.00 0.00 0.00
H20 0.00 0.00 0.00
H21 0.00 0.00 0.00

Forces:
Cl1 -0.01 0.00 0.01
C2 0.03 0.00 0.00
C3 0.05 0.05 -0.01
C4 -0.01 0.00 -0.01
C5 -0.02 0.00 -0.01
C6 -0.01 -0.02 0.00
C7 -0.21 -0.07 0.27
C8 -0.50 -0.41 1.76
C9 -1.50 -0.11 0.32
O10 2.30 0.53 -2.49
H11 0.01 0.01 0.00
H12 -0.01 0.01 0.00
H13 0.00 -0.01 0.02
H14 0.01 0.01 0.01
H15 0.01 0.00 0.00
H16 0.01 0.01 0.01
H17 0.01 0.01 0.00
H18 0.00 0.01 -0.02
H19 -0.17 -0.04 0.21
H20 0.02 -0.01 -0.03
H21 0.01 0.04 -0.02

Work:
Cl1 0.00
C2 0.00
C3 0.00
C4 0.00
C5 0.00
C6 0.00
C7 0.00
C8 0.00
C9 0.00
O10 0.24
H11 0.00
H12 0.00
H13 0.00
H14 0.00
H15 0.00
H16 0.00
H17 0.00
H18 0.00
H19 0.00
H20 0.00
H21 0.00

Sum of the work: 0.24 eV. Energy above the relaxed shape: 0.26 eV

O=C[C@@H]1CCC=C1c1cccs1

Positions:
O1 -2.17 1.85 -1.12
C2 -1.25 1.08 -1.36
C3 0.10 1.15 -0.68
C4 1.22 1.35 -1.73
C5 2.42 0.46 -1.30
C6 1.76 -0.52 -0.37
C7 0.50 -0.15 0.01
C8 -0.40 -0.81 0.93
C9 -1.50 -0.31 1.47
C10 -2.11 -1.25 2.37
C11 -1.44 -2.41 2.52
S12 -0.02 -2.43 1.52
H13 -1.33 0.28 -2.05
H14 0.10 2.00 0.03
H15 0.84 0.95 -2.73
H16 1.47 2.42 -1.90
H17 2.91 0.01 -2.12
H18 3.16 1.03 -0.75
H19 2.28 -1.36 0.01
H20 -1.90 0.66 1.24
H21 -3.09 -1.02 2.93
H22 -1.63 -3.23 3.13

Displacements:
O1 -0.03 -0.01 0.02
C2 -0.02 -0.02 -0.01
C3 -0.02 -0.02 0.00
C4 0.00 -0.01 0.02
C5 0.02 -0.03 0.00
C6 0.00 -0.02 0.00
C7 -0.02 -0.01 0.03
C8 -0.03 0.00 0.01
C9 0.02 0.00 -0.01
C10 0.01 -0.03 -0.02
C11 -0.02 -0.03 0.01
S12 0.01 -0.04 0.00
H13 0.01 0.00 0.03
H14 0.01 0.02 -0.01
H15 -0.01 -0.03 -0.02
H16 0.00 0.02 -0.01
H17 -0.01 -0.01 0.02
H18 0.01 -0.05 0.01
H19 0.00 0.01 -0.01
H20 0.02 0.00 0.00
H21 -0.06 -0.01 -0.01
H22 0.02 0.01 0.00

Forces:
O1 0.73 -0.81 -0.50
C2 -0.06 1.69 1.84
C3 0.26 0.59 -0.07
C4 -0.15 -0.19 -1.36
C5 -1.49 0.96 0.99
C6 -1.49 0.71 0.30
C7 1.23 0.02 -1.00
C8 2.73 -1.42 -0.83
C9 -1.99 0.24 0.97
C10 -2.45 1.01 1.32
C11 1.14 0.69 -1.16
S12 -0.59 0.67 0.04
H13 -0.36 -0.93 -1.06
H14 -0.18 -0.39 -0.14
H15 0.42 0.51 1.11
H16 -0.13 -0.80 0.20
H17 0.58 -0.64 -1.09
H18 0.27 0.22 0.18
H19 0.34 -0.74 0.34
H20 -0.04 -0.05 0.08
H21 1.69 -0.41 -0.90
H22 -0.45 -0.94 0.74

Work:
O1 0.01
C2 0.03
C3 0.01
C4 0.01
C5 0.03
C6 0.01
C7 0.03
C8 0.05
C9 0.02
C10 0.04
C11 0.03
S12 0.02
H13 0.02
H14 0.00
H15 0.02
H16 0.01
H17 0.01
H18 0.00
H19 0.01
H20 0.00
H21 0.04
H22 0.01

Sum of the work: 0.40 eV. Energy above the relaxed shape: 0.40 eV

N#C[C@H]1C=C[C@H](c2ccccc2)C=C1

Positions:
N1 -4.06 -1.22 3.11
C2 -3.54 -0.87 2.17
C3 -2.68 -0.46 1.14
C4 -1.87 0.74 1.53
C5 -0.61 0.80 1.32
C6 0.34 -0.19 0.84
C7 1.14 0.17 -0.30
C8 2.55 0.20 -0.17
C9 3.29 0.54 -1.32
C10 2.76 0.86 -2.54
C11 1.36 0.83 -2.72
C12 0.59 0.48 -1.45
C13 -0.47 -1.57 0.56
C14 -1.86 -1.66 0.73
H15 -3.55 -0.31 0.24
H16 -2.49 1.64 1.75
H17 -0.05 1.83 1.48
H18 1.05 -0.51 1.68
H19 2.97 -0.09 0.76
H20 4.46 0.61 -1.09
H21 3.30 1.20 -3.30
H22 0.94 1.10 -3.43
H23 -0.50 0.43 -1.57
H24 0.02 -2.31 0.24
H25 -2.41 -2.40 0.58

Displacements:
N1 0.11 -0.03 -0.06
C2 -0.01 0.00 -0.09
C3 0.04 0.01 0.04
C4 0.07 -0.04 0.12
C5 0.01 -0.07 0.01
C6 0.07 0.07 -0.04
C7 0.01 0.02 0.00
C8 0.03 0.01 0.03
C9 -0.01 -0.02 -0.04
C10 0.06 -0.05 -0.05
C11 0.05 -0.04 -0.12
C12 0.06 -0.01 0.07
C13 0.04 -0.06 -0.01
C14 -0.03 -0.05 0.07
H15 -0.11 -0.06 -0.06
H16 0.03 0.00 0.02
H17 0.08 0.03 -0.06
H18 0.09 -0.02 -0.02
H19 -0.02 -0.01 0.02
H20 0.08 0.02 0.10
H21 0.00 0.00 0.03
H22 0.10 -0.03 0.11
H23 0.05 -0.03 0.04
H24 -0.04 0.05 0.00
H25 -0.08 0.14 0.16

Forces:
N1 -1.91 -1.02 2.54
C2 0.78 0.37 -0.08
C3 -1.14 -0.09 -3.23
C4 -4.31 0.45 -0.75
C5 4.65 4.16 0.22
C6 -1.54 -4.95 2.62
C7 3.03 0.05 0.97
C8 -0.81 0.27 -2.34
C9 3.72 -0.40 3.65
C10 -4.11 -0.64 1.18
C11 6.76 -5.22 16.45
C12 -0.79 1.37 -6.50
C13 -6.04 6.95 2.80
C14 7.25 7.25 0.83
H15 2.56 0.32 1.75
H16 0.73 -0.59 0.23
H17 -1.39 -2.00 -0.08
H18 -0.98 0.71 -0.94
H19 0.63 0.05 0.39
H20 -2.64 -0.15 -1.08
H21 2.43 1.03 -2.75
H22 -7.11 4.41 -12.21
H23 0.25 0.09 0.13
H24 3.87 -5.73 -2.34
H25 -3.88 -6.68 -1.44

Work:
N1 0.17
C2 0.00
C3 0.09
C4 0.20
C5 0.12
C6 0.28
C7 -0.02
C8 0.05
C9 0.09
C10 0.14
C11 0.71
C12 0.26
C13 0.34
C14 0.26
H15 0.20
H16 -0.01
H17 0.08
H18 0.04
H19 0.00
H20 0.16
H21 0.04
H22 1.09
H23 -0.01
H24 0.22
H25 0.43

Sum of the work: 4.94 eV. Energy above the relaxed shape: 4.70 eV

CSC[C@@H](CC=O)c1ccc([N+](=O)[O-])cc1

Positions:
C1 -2.74 2.59 1.84
S2 -1.35 3.21 0.56
C3 -0.17 1.84 0.39
C4 -0.63 0.52 -0.37
C5 -1.10 0.94 -1.60
C6 -2.55 1.32 -1.60
O7 -3.65 0.92 -1.03
C8 0.38 -0.59 0.08
C9 1.65 -0.30 -0.86
C10 2.71 -1.21 -0.71
C11 2.46 -2.37 -0.06
N12 3.39 -3.51 0.12
O13 3.16 -4.42 0.87
O14 4.63 -3.11 -0.61
C15 1.19 -2.60 0.94
C16 0.31 -1.68 0.72
H17 -3.16 1.68 1.13
H18 -3.40 3.61 1.75
H19 -2.21 2.22 2.53
H20 0.82 1.99 0.10
H21 0.02 1.68 1.48
H22 -1.53 0.01 0.46
H23 -1.16 -0.11 -2.27
H24 -0.47 1.60 -2.19
H25 -2.68 2.18 -2.16
H26 1.70 0.62 -1.52
H27 3.43 -1.19 -1.30
H28 1.13 -3.41 1.51
H29 -0.57 -1.75 1.25

Displacements:
C1 -0.12 -0.02 0.25
S2 -0.04 0.01 0.06
C3 0.01 0.04 -0.19
C4 0.04 0.00 -0.25
C5 0.01 0.12 -0.05
C6 -0.03 -0.04 0.02
O7 -0.22 0.03 -0.06
C8 -0.04 -0.06 0.14
C9 0.04 0.07 -0.09
C10 0.10 0.11 0.00
C11 0.05 0.08 -0.13
N12 -0.07 -0.04 -0.02
O13 -0.09 0.04 0.05
O14 0.14 0.15 -0.12
C15 -0.05 0.04 0.15
C16 0.06 -0.01 0.00
H17 -0.01 -0.09 -0.02
H18 -0.09 0.17 0.02
H19 -0.01 -0.11 -0.03
H20 0.08 -0.16 -0.01
H21 -0.03 0.09 -0.15
H22 0.01 -0.13 0.05
H23 -0.05 -0.01 -0.13
H24 -0.04 0.08 -0.15
H25 0.03 0.01 0.18
H26 -0.06 0.11 -0.14
H27 -0.11 0.02 -0.05
H28 0.01 0.13 0.13
H29 0.10 0.06 -0.02

Forces:
C1 -3.77 2.34 -10.26
S2 -0.49 0.41 -0.33
C3 -1.86 -1.99 2.95
C4 -0.64 -2.18 11.24
C5 -2.54 -5.00 -5.07
C6 -4.21 -0.48 2.42
O7 5.30 0.36 -1.65
C8 4.81 9.03 -11.09
C9 -1.87 -1.23 3.34
C10 -7.19 0.24 2.71
C11 -3.56 -3.21 5.66
N12 4.07 3.81 -2.74
O13 0.81 0.35 -1.11
O14 -4.30 -2.76 3.02
C15 7.93 0.72 -5.88
C16 -3.98 -1.40 3.59
H17 0.28 2.38 2.12
H18 1.54 -2.98 1.09
H19 3.15 -1.90 6.00
H20 1.55 1.57 -1.25
H21 -0.15 -0.81 -0.55
H22 1.24 1.91 -2.86
H23 0.18 2.47 0.99
H24 -0.07 0.50 0.10
H25 -0.51 1.90 -1.71
H26 -0.02 -1.23 0.93
H27 6.85 0.49 -4.90
H28 -0.24 -2.81 1.91
H29 -2.34 -0.51 1.34

Work:
C1 1.08
S2 0.00
C3 0.33
C4 1.42
C5 0.19
C6 -0.10
O7 0.53
C8 1.14
C9 0.23
C10 0.35
C11 0.59
N12 0.19
O13 0.06
O14 0.69
C15 0.62
C16 0.11
H17 0.13
H18 0.31
H19 0.00
H20 0.06
H21 -0.01
H22 0.19
H23 0.08
H24 -0.01
H25 0.15
H26 0.13
H27 0.25
H28 0.06
H29 0.15

Sum of the work: 8.91 eV. Energy above the relaxed shape: 9.75 eV